Distorted molecules: calculated positions (Å), displacements from the relaxed shape (Å), forces (eV/Å, ±0.009) and work on the way back, half of force times distance (eV); atoms in the order of the SMILES, hydrogens last

CS[C@H]1CC[C@H]1C(F)F:

atom x y z dx dy dz Fx Fy Fz work
C1 -2.284 0.897 -1.180 -0.046 -0.028 -0.045 1.527 2.118 1.990 0.110
S2 -0.437 1.262 -1.125 0.053 -0.104 -0.001 -2.295 2.624 -0.884 0.197
C3 0.192 -0.266 -0.810 -0.062 -0.014 0.045 3.034 -0.550 0.211 0.085
C4 1.772 -0.142 -0.933 -0.024 -0.012 -0.002 0.431 -0.243 -1.000 0.003
C5 1.853 -0.137 0.574 0.008 -0.031 -0.037 0.965 2.250 0.783 0.046
C6 0.496 -0.703 0.625 0.067 0.009 0.003 -2.021 -3.931 -0.254 0.086
C7 -0.460 -0.254 1.608 0.052 -0.018 -0.074 -2.677 1.207 4.135 0.233
F8 -1.746 -0.884 1.606 -0.032 -0.007 0.033 1.864 0.457 -0.899 0.046
F9 -0.018 -0.572 2.929 -0.006 -0.023 0.019 -0.097 0.632 -1.777 0.024
H10 -2.487 0.555 -0.164 0.070 0.044 0.019 -0.491 -0.361 -0.473 0.030
H11 -2.801 1.859 -1.328 -0.010 0.018 0.003 0.331 -0.410 -0.040 0.005
H12 -2.488 0.239 -1.959 -0.049 0.026 -0.026 -0.389 -1.273 -1.079 -0.007
H13 -0.187 -0.976 -1.464 0.035 -0.009 0.059 -0.941 -1.467 -0.949 0.038
H14 2.183 -1.102 -1.328 -0.053 -0.066 0.012 -0.232 0.868 0.072 0.022
H15 2.203 0.740 -1.447 0.016 0.007 0.018 -0.380 -0.648 0.026 0.005
H16 1.872 0.892 1.013 0.032 -0.021 0.018 -0.177 -0.583 -0.566 0.002
H17 2.687 -0.615 1.018 0.060 0.058 -0.090 0.523 -0.903 0.538 0.035
H18 0.467 -1.866 0.623 0.003 -0.065 -0.044 0.265 1.831 0.185 0.063
H19 -0.725 0.863 1.591 -0.026 0.026 -0.062 0.758 -1.622 -0.017 0.030

Sum of the work: 1.053 eV. Energy above the relaxed shape: 1.054 eV

CCC[C@H](Cl)c1ccc(F)cc1:

atom x y z dx dy dz Fx Fy Fz work
C1 -1.006 -2.204 2.325 -0.155 0.001 -0.041 5.281 -1.697 3.145 0.475
C2 -0.112 -1.741 1.177 0.157 -0.090 0.103 -10.429 -0.196 -6.505 1.145
C3 0.911 -0.856 1.171 -0.045 -0.074 -0.162 3.909 3.581 9.910 1.023
C4 1.533 -0.260 0.060 -0.028 -0.019 0.014 3.530 -0.648 -5.720 0.083
Cl5 3.172 0.698 0.655 0.105 0.025 0.206 -1.939 -0.873 -0.602 0.175
C6 0.617 0.632 -0.781 -0.011 -0.001 -0.040 -0.878 0.268 -0.924 -0.023
C7 0.104 0.239 -2.138 -0.154 -0.031 -0.107 7.440 -3.457 8.093 0.952
C8 -0.797 1.030 -2.684 -0.155 -0.010 0.080 -0.006 -4.022 -8.865 0.334
C9 -1.167 2.176 -2.294 -0.009 -0.002 -0.117 5.600 -1.213 11.058 0.671
F10 -2.009 2.912 -2.658 0.017 -0.019 0.214 -6.768 6.134 -4.344 0.581
C11 -0.721 2.474 -0.778 0.084 -0.103 0.120 -11.470 10.251 -8.969 1.548
C12 0.078 1.922 -0.095 -0.014 0.126 0.089 7.209 -11.110 -1.391 0.812
H13 -1.828 -2.991 2.201 -0.102 -0.169 0.030 0.887 2.113 -0.075 0.225
H14 -0.128 -2.880 2.765 -0.009 -0.064 -0.130 -1.726 0.222 -0.009 -0.001
H15 -0.867 -1.454 3.215 0.286 -0.058 0.184 -1.712 -1.000 -1.742 0.376
H16 -0.958 -0.979 0.522 0.067 0.087 -0.026 1.380 -2.111 0.942 0.058
H17 0.019 -2.494 0.376 0.013 -0.020 -0.033 0.057 -0.222 0.736 0.010
H18 1.556 -1.414 1.964 -0.163 -0.053 0.107 0.878 1.284 -1.454 0.183
H19 0.618 0.143 1.971 -0.073 0.088 -0.011 0.530 -2.464 -2.136 0.116
H20 2.087 -1.130 -0.748 0.191 -0.065 -0.167 -1.665 2.399 2.378 0.436
H21 0.740 -0.766 -2.454 0.066 -0.142 0.021 -2.419 2.777 -0.023 0.277
H22 -0.811 0.679 -3.779 0.127 -0.090 -0.013 -1.411 0.947 1.153 0.140
H23 -1.296 3.508 -0.419 -0.069 0.028 0.065 1.492 -2.571 -0.842 0.115
H24 0.447 2.085 0.764 0.058 -0.017 -0.046 2.231 1.605 6.188 0.091

Sum of the work: 9.800 eV. Energy above the relaxed shape: 10.170 eV

O=S1(=O)CCC=C1[C@H]1CO1:

atom x y z dx dy dz Fx Fy Fz work
O1 -1.083 -1.594 1.781 0.036 0.003 0.045 -0.109 1.567 -1.588 0.035
S2 -1.202 -0.655 0.656 0.008 0.054 0.041 1.228 -3.165 1.758 0.045
O3 -1.975 -1.001 -0.463 0.002 0.103 0.069 -1.355 -1.280 -2.110 0.140
C4 -1.715 0.884 1.091 -0.028 -0.052 -0.039 -0.913 2.822 2.639 0.112
C5 -0.761 1.849 0.338 -0.010 -0.043 -0.050 -1.327 1.989 2.585 0.101
C6 0.432 1.116 0.071 -0.051 0.003 0.062 3.690 3.143 -2.729 0.174
C7 0.380 -0.155 0.076 -0.016 0.058 -0.011 1.023 -5.073 0.620 0.159
C8 1.414 -1.239 -0.257 0.008 -0.012 0.007 0.032 2.501 -2.031 0.022
C9 1.721 -1.502 -1.698 0.027 0.028 -0.030 0.459 -1.226 1.416 0.032
O10 2.661 -0.724 -0.886 0.078 0.002 0.000 -1.922 -0.855 -0.198 0.076
H11 -1.579 0.900 2.224 -0.050 -0.073 0.019 -0.117 0.462 -1.411 0.027
H12 -2.793 1.067 0.860 -0.054 0.003 -0.037 0.994 -0.493 0.132 0.030
H13 -1.277 2.297 -0.494 -0.052 0.013 0.019 0.116 -0.058 -0.642 0.009
H14 -0.414 2.705 0.973 0.082 -0.039 -0.042 -0.899 -0.497 -0.211 0.023
H15 1.357 1.649 -0.319 -0.025 0.044 0.016 -1.208 -0.692 0.644 -0.005
H16 1.549 -1.989 0.467 -0.021 0.013 -0.009 0.206 -0.814 0.730 0.011
H17 1.130 -1.036 -2.470 -0.016 -0.040 -0.038 0.175 0.571 0.059 0.014
H18 2.051 -2.538 -1.965 -0.023 -0.030 -0.035 -0.075 1.099 0.338 0.022

Sum of the work: 1.026 eV. Energy above the relaxed shape: 1.007 eV